Calculated electron affinities of radicals (isolated molecules, 298.15 K, ±2 kJ/mol)

| radical | anion | electron affinity (kJ/mol) |
| --- | --- | --- |
| FC(F)(F)C1CC[N]CC1 | FC(F)(F)C1CC[N-]CC1 | 114 |
| FC(F)(F)C1CCN([S])CC1 | FC(F)(F)C1CCN([S-])CC1 | 156 |